## Geometry and vibrations, calculated (gas phase, Å, at the energy minimum)

### C#CN1C[C@@H](OC(C)=O)CC1=O, C8H9NO3

Frequencies (harmonic, cm-1): 42, 54, 79, 83, 121, 139, 178, 209, 312, 368, 413, 424, 454, 528, 538, 574, 607, 634, 647, 678, 722, 804, 865, 908, 944, 1002, 1034, 1054, 1075, 1077, 1104, 1194, 1238, 1248, 1277, 1290, 1316, 1337, 1391, 1416, 1422, 1458, 1480, 1487, 1521, 1801, 1810, 2211, 3052, 3068, 3075, 3133, 3141, 3143, 3155, 3184, 3473
Zero-point energy: 4.401 eV
Entropy at 298.15 K (vibrations below 60 cm^-1 counted as 60): 455.9 J/(mol K)
Rotational constants (GHz): 1.652, 0.586, 0.516

21
C#CN1C[C@@H](OC(C)=O)CC1=O C8H9NO3
H -0.1077 0.8289 -1.3786
H -4.0581 -0.7310 -2.8955
H 0.7056 -1.9193 1.5509
H 1.1713 3.6117 1.8293
H 1.2202 -2.6009 0.0019
C -0.8122 -1.9854 0.0160
C 0.1582 -0.2167 -1.2566
H 2.0914 -0.3466 -0.2603
O 1.8281 2.0634 -0.1088
C 0.7683 2.6179 1.9840
C -3.1644 -0.8196 -2.3315
C -2.1589 -0.9301 -1.6791
H 1.1369 2.2016 2.9188
C 0.6243 -1.8186 0.4734
O 0.6943 0.4811 1.0134
H 0.6567 -0.5625 -2.1640
C 1.0360 -0.4475 -0.0277
C 1.1712 1.7344 0.8446
H -0.3173 2.6568 2.0460
O -1.6228 -2.7903 0.3923
N -1.0210 -1.0274 -0.9684

### C#CN1CCCC1=O, C6H7NO

Frequencies (harmonic, cm-1): 103, 136, 148, 202, 401, 428, 505, 530, 558, 602, 659, 675, 737, 860, 906, 948, 1033, 1061, 1099, 1192, 1223, 1253, 1257, 1303, 1324, 1357, 1419, 1476, 1506, 1537, 1806, 2210, 3041, 3062, 3076, 3117, 3135, 3146, 3474
Zero-point energy: 3.255 eV
Entropy at 298.15 K (vibrations below 60 cm^-1 counted as 60): 355.4 J/(mol K)
Rotational constants (GHz): 3.628, 1.887, 1.281

15
C#CN1CCCC1=O C6H7NO
O 0.4774 -1.2007 2.0313
C 2.8598 -1.3393 -0.7819
H -2.1553 1.3053 -0.6050
C -1.3363 0.1381 1.0685
H -0.6512 -0.2212 -1.7358
C 0.0155 -0.5450 1.1337
H 3.7822 -1.7767 -1.0686
H -2.0819 -0.6349 0.8743
C 1.8135 -0.8537 -0.4373
H -0.8200 2.0671 0.2592
C -0.1860 0.4594 -1.0199
N 0.6450 -0.2906 -0.0806
H -1.5704 0.5983 2.0235
H 0.4218 1.1773 -1.5646
C -1.2139 1.1166 -0.0967

### C=C[C@@H]1CC(=O)N(C(=O)O)C1, C7H9NO3

Frequencies (harmonic, cm-1): 66, 74, 110, 137, 212, 222, 307, 314, 372, 415, 511, 544, 598, 642, 685, 703, 785, 799, 848, 880, 917, 950, 986, 1018, 1041, 1062, 1118, 1161, 1182, 1208, 1246, 1277, 1281, 1309, 1325, 1344, 1362, 1426, 1467, 1473, 1505, 1533, 1698, 1756, 1854, 3046, 3051, 3063, 3138, 3144, 3146, 3151, 3244, 3359
Zero-point energy: 4.343 eV
Entropy at 298.15 K (vibrations below 60 cm^-1 counted as 60): 413.6 J/(mol K)
Rotational constants (GHz): 2.294, 0.700, 0.552

20
C=C[C@@H]1CC(=O)N(C(=O)O)C1 C7H9NO3
C 1.9674 -2.6484 0.5357
H 2.6667 -2.4313 -0.2607
C 0.7017 -0.5439 0.0856
O -0.2729 2.8759 0.4410
O -2.7249 0.7135 -2.0238
H -1.5524 3.1284 -0.6548
C -2.0491 1.4482 -1.3609
C -0.1989 1.6694 0.2753
C 0.9632 -1.8201 0.8141
O -2.2159 2.7580 -1.2815
N -0.9806 0.9443 -0.5901
H 1.7065 1.1390 1.1252
C 0.7227 0.7042 0.9763
H 1.4453 -0.4208 -0.7040
H 0.2743 -2.0603 1.6183
H -1.4391 -1.0017 0.0580
H 0.2920 0.4961 1.9592
C -0.6947 -0.4869 -0.5525
H -0.7276 -0.9032 -1.5544
H 2.1164 -3.5604 1.0941

### C=C[C@@H]1CC(=O)N(C(C)C)C1, C9H15NO

Frequencies (harmonic, cm-1): 25, 67, 74, 120, 166, 190, 238, 262, 273, 305, 317, 408, 425, 434, 544, 567, 610, 651, 688, 774, 880, 894, 927, 934, 940, 959, 990, 1019, 1034, 1061, 1087, 1115, 1154, 1164, 1196, 1211, 1250, 1270, 1279, 1294, 1323, 1340, 1357, 1369, 1398, 1405, 1420, 1458, 1467, 1475, 1493, 1499, 1510, 1516, 1535, 1695, 1763, 2994, 3034, 3039, 3046, 3057, 3082, 3097, 3110, 3119, 3125, 3128, 3134, 3137, 3147, 3240
Zero-point energy: 6.219 eV
Entropy at 298.15 K (vibrations below 60 cm^-1 counted as 60): 446.2 J/(mol K)
Rotational constants (GHz): 1.824, 0.692, 0.572

26
C=C[C@@H]1CC(=O)N(C(C)C)C1 C9H15NO
H -2.2664 -0.2487 -2.2529
C -0.3170 1.6008 -1.2964
H -0.5117 2.6680 -1.3526
H 1.6250 -2.3426 0.0021
H 0.6813 -1.6629 2.3117
C 2.3806 -1.5668 0.1344
H 2.2837 -1.2392 2.8993
C 1.4186 -0.8607 2.3574
H 3.2399 -2.0179 0.6289
C 1.8377 -0.4119 0.9670
C 0.9715 1.3155 -0.5467
H 2.6101 0.3521 1.0501
H -0.9953 -0.7044 1.0007
C -1.3810 0.8035 -0.5382
H 0.9946 -0.0311 2.9212
H 2.6954 -1.2122 -0.8459
C -3.8050 0.5841 -1.1053
C -0.5617 -0.3474 0.0682
H -4.0906 1.1646 -0.2378
H -0.1947 1.2267 -2.3159
O 2.0306 1.8999 -0.6704
H -1.7610 1.4141 0.2830
N 0.7404 0.2554 0.2823
H -4.5964 0.2202 -1.7433
C -2.5245 0.3344 -1.3737
H -0.5041 -1.1934 -0.6271